Reaction energies (calculated, isolated molecules, 298.15 K, from a machine-learned potential, ±0.7 kcal/mol)

reaction	type	ΔH (kcal/mol)
CC(C)N1CCC([N+](=O)[O-])CC1=O + ClCl = CC(C)N1CCC([N+](=O)[O-])C(Cl)C1=O + Cl	chlorination of a saturated carbon	-24.1
CC(C)N1CCC([N+](=O)[O-])CC1=O + C = CC + CCN1CCC([N+](=O)[O-])CC1=O	exchange of groups with methane	4.0
CC(C)N1CCC([N+](=O)[O-])CC1=O + ClCl = CC(C)N1CCC(Cl)([N+](=O)[O-])CC1=O + Cl	chlorination of a saturated carbon	-26.1
CC(C)N1CCC([N+](=O)[O-])CC1=O + 3 [H][H] = CC(C)N1CCC(N)CC1=O + 2 O	reduction of the nitro group with hydrogen	-103.8
CC(C)N1CCC(c2ccccc2)CC1=O + O[N+](=O)[O-] = CC(C)N1CCC(c2ccccc2[N+](=O)[O-])CC1=O + O	nitration of the aromatic ring with nitric acid	-27.6
CC(C)N1CCC(c2ccccc2)CC1=O + O[N+](=O)[O-] = CC(C)N1CCC(c2cccc([N+](=O)[O-])c2)CC1=O + O	nitration of the aromatic ring with nitric acid	-30.3
CC(C)N1CCC(c2ccccc2)CC1=O + ClCl = CC(C)N1CCC(c2ccccc2Cl)CC1=O + Cl	chlorination of the aromatic ring	-30.1
CC(C)N1CCC(c2ccccc2)CC1=O + ClCl = CC(CCl)N1CCC(c2ccccc2)CC1=O + Cl	chlorination of a saturated carbon	-28.9
CC(C)N1CCCCC1=O + ClCl = CC(C)(Cl)N1CCCCC1=O + Cl	chlorination of a saturated carbon	-27.6
CC(C)N1CCCCC1=O + ClCl = CC(C)N1C(=O)CCCC1Cl + Cl	chlorination of a saturated carbon	-33.0
CC(C)N1CCCCC1=O + C = CC + CCN1CCCCC1=O	exchange of groups with methane	3.7
CC1CCN(Br)C(=O)C1 + ClCl = O=C1CC(CCl)CCN1Br + Cl	chlorination of a saturated carbon	-28.0
CC1CCN(Br)C(=O)C1 + ClCl = CC1CC(=O)N(Br)CC1Cl + Cl	chlorination of a saturated carbon	-29.5
CC1CCN(C#N)C(=O)C1 + ClCl = CC1CCN(C#N)C(=O)C1Cl + Cl	chlorination of a saturated carbon	-25.5
CC1CCN(C#N)C(=O)C1 + ClCl = CC1(Cl)CCN(C#N)C(=O)C1 + Cl	chlorination of a saturated carbon	-31.9
CC1CCN(C#N)C(=O)C1 + O = CC1CCN(C(N)=O)C(=O)C1	addition of water to the C≡N bond	-35.3
CC1CCN(C(=O)O)C(=O)C1 + ClCl = CC1(Cl)CCN(C(=O)O)C(=O)C1 + Cl	chlorination of a saturated carbon	-30.9
CC1CCN(C(=O)O)C(=O)C1 + CN = CNC(=O)N1CCC(C)CC1=O + O	condensation of the acid with methylamine	-6.9
CC1CCN(C(=O)O)C(=O)C1 + ClCl = CC1CC(=O)N(C(=O)O)C(Cl)C1 + Cl	chlorination of a saturated carbon	-29.7
CC1CCN(C(=O)O)C(=O)C1 + CO = COC(=O)N1CCC(C)CC1=O + O	esterification with methanol	3.6